Calculated reaction enthalpies from bond strengths (gas phase, 298.15 K, bond dissociation enthalpies in kJ/mol, from a machine-learned potential, ±3 kJ/mol)

CSc1ccc(Cc2ccccc2)[nH]1 + hydrogen fluoride, F -> Fc1ccc(Cc2ccccc2)[nH]1 + methanethiol, CS: ΔH 65.1 kJ/mol
  broken: C-S in CSc1ccc(Cc2ccccc2)[nH]1 394.8, F-H in hydrogen fluoride, F 570.3
  formed: C-F in Fc1ccc(Cc2ccccc2)[nH]1 539.7, S-H in methanethiol, CS 360.3